**Tautomers (calculated, isolated molecules, 298.15 K, ±2 kJ/mol)**

tautomer A: tautomer B, ΔH (A to B) (kJ/mol), ΔG (A to B) (kJ/mol)
CSC(=O)C(=O)Cc1ccccc1: CSC(=O)C(O)=Cc1ccccc1, -1, 1